# Computed deprotonation enthalpies (isolated molecules, 298.15 K, machine-learned potential, ±1.9 kJ/mol)

## C#Cc1nc(F)cs1

ion formed: atom | deprotonation enthalpy (kJ/mol)
[C-]#Cc1nc(F)cs1: C | 1498.0

## O=C(O)c1nc(O)ns1

O=C(O)c1nc([O-])ns1: O | 1358.7
O=C([O-])c1nc(O)ns1: O | 1363.4

## C=CC1NC1C=O

C=CC1[N-]C1C=O: N | 1543.9
C=CC1N[C-]1C=O: C | 1556.7

## Nc1ncns1

[NH-]c1ncns1: N | 1445.4